Calculated reaction enthalpies from bond strengths (isolated molecules, 298.15 K, bond dissociation enthalpies in kcal/mol, machine-learned potential, ±0.4 kcal/mol)

C=C(CC)C1CC1 + [H][H] → C1CC1 + C=CCC
Broken: C-C in C=C(CC)C1CC1 107.5, H-H in [H][H] 104.1
Formed: C-H in C1CC1 108.7, C-H in C=CCC 107.6
ΔH = 211.6 - 216.3 = -4.7 kcal/mol

C=C(CCO)C1CC1 + ClCl → C=C(CCl)C1CC1 + OCCl
Broken: C-C in C=C(CCO)C1CC1 75.0, Cl-Cl in ClCl 57.8
Formed: C-Cl in C=C(CCl)C1CC1 71.7, C-Cl in OCCl 83.2
ΔH = 132.8 - 154.9 = -22.1 kcal/mol

C=C(CF)C1CC1 + [H][H] → C1CC1 + C=CCF
Broken: C-C in C=C(CF)C1CC1 109.7, H-H in [H][H] 104.1
Formed: C-H in C1CC1 108.7, C-H in C=CCF 109.6
ΔH = 213.8 - 218.3 = -4.5 kcal/mol